Conformers, computed (isolated molecules, atoms numbered as in the SMILES, hydrogens last, from a machine-learned potential, ±0.1 kcal/mol):

**O=C(O)C[C@@H]1C[C@H]1C1CCC1**

conformer: shape | relative energy (kcal/mol)
1: O1-C2-O3-H12 0°; O1-C2-C4-C5 6°; C2-C4-C5-C6 155°; C6-C7-C8-C9 162° | 0.00
2: O1-C2-O3-H12 1°; O1-C2-C4-C5 9°; C2-C4-C5-C6 156°; C6-C7-C8-C9 141° | 0.05
3: O1-C2-O3-H12 1°; O1-C2-C4-C5 -106°; C2-C4-C5-C6 146°; C6-C7-C8-C9 160° | 0.31
4: O1-C2-O3-H12 0°; O1-C2-C4-C5 -7°; C2-C4-C5-C6 -86°; C6-C7-C8-C9 -93° | 0.42
5: O1-C2-O3-H12 1°; O1-C2-C4-C5 7°; C2-C4-C5-C6 155°; C6-C7-C8-C9 37° | 0.50

**O=C(O)C[C@@H]1C[C@@H]1CCO**

1: O1-C2-O3-H11 -1°; O1-C2-C4-C5 -7°; C2-C4-C5-C6 161°; C6-C7-C8-C9 -142°; C7-C8-C9-O10 -43°; hydrogen bond O10-H···O1 2.14 Å | 0.00
2: O1-C2-O3-H11 0°; O1-C2-C4-C5 0°; C2-C4-C5-C6 162°; C6-C7-C8-C9 -159°; C7-C8-C9-O10 -180° | 1.54
3: O1-C2-O3-H11 0°; O1-C2-C4-C5 -111°; C2-C4-C5-C6 150°; C6-C7-C8-C9 88°; C7-C8-C9-O10 -64° | 1.62
4: O1-C2-O3-H11 0°; O1-C2-C4-C5 -3°; C2-C4-C5-C6 149°; C6-C7-C8-C9 87°; C7-C8-C9-O10 -178° | 1.70
5: O1-C2-O3-H11 1°; O1-C2-C4-C5 17°; C2-C4-C5-C6 160°; C6-C7-C8-C9 -158°; C7-C8-C9-O10 -175° | 2.02

**O=C(O)C[C@@H]1C[C@@H]1Cl**

1: O1-C2-O3-H9 0°; O1-C2-C4-C5 9°; C2-C4-C5-C6 155° | 0.00
2: O1-C2-O3-H9 0°; O1-C2-C4-C5 -7°; C2-C4-C5-C6 -89° | 0.35
3: O1-C2-O3-H9 0°; O1-C2-C4-C5 109°; C2-C4-C5-C6 -79° | 1.05
4: O1-C2-O3-H9 1°; O1-C2-C4-C5 -91°; C2-C4-C5-C6 -82° | 1.10
5: O1-C2-O3-H9 1°; O1-C2-C4-C5 -159°; C2-C4-C5-C6 148° | 1.16

**O=C(O)C[C@@H]1C[C@H]1Cl**

1: O1-C2-O3-H9 0°; O1-C2-C4-C5 -7°; C2-C4-C5-C6 -85° | 0.00
2: O1-C2-O3-H9 0°; O1-C2-C4-C5 8°; C2-C4-C5-C6 157° | 0.25
3: O1-C2-O3-H9 0°; O1-C2-C4-C5 3°; C2-C4-C5-C6 39° | 0.39
4: O1-C2-O3-H9 -2°; O1-C2-C4-C5 94°; C2-C4-C5-C6 153° | 0.45
5: O1-C2-O3-H9 0°; O1-C2-C4-C5 -83°; C2-C4-C5-C6 36° | 1.04

**O=C(O)C[C@@H]1C[C@@H]1O**

1: O1-C2-O3-H9 -1°; O1-C2-C4-C5 -45°; C2-C4-C5-C6 142°; C6-C7-O8-H16 -134°; hydrogen bond O8-H···O1 2.06 Å | 0.00
2: O1-C2-O3-H9 0°; O1-C2-C4-C5 117°; C2-C4-C5-C6 154°; C6-C7-O8-H16 -136° | 1.43
3: O1-C2-O3-H9 0°; O1-C2-C4-C5 10°; C2-C4-C5-C6 156°; C6-C7-O8-H16 75° | 2.62
4: O1-C2-O3-H9 -1°; O1-C2-C4-C5 -7°; C2-C4-C5-C6 -86°; C6-C7-O8-H16 74° | 2.78
5: O1-C2-O3-H9 -179°; O1-C2-C4-C5 113°; C2-C4-C5-C6 151°; C6-C7-O8-H16 81°; hydrogen bond O3-H···O8 1.86 Å | 2.85

**O=C(O)C[C@@H]1C[C@H]1OC(F)(F)F**

1: O1-C2-O3-H13 -1°; O1-C2-C4-C5 -6°; C2-C4-C5-C6 -84°; C6-C7-O8-C9 156°; C7-O8-C9-F10 177° | 0.00
2: O1-C2-O3-H13 1°; O1-C2-C4-C5 9°; C2-C4-C5-C6 35°; C6-C7-O8-C9 157°; C7-O8-C9-F10 179° | 0.13
3: O1-C2-O3-H13 -2°; O1-C2-C4-C5 100°; C2-C4-C5-C6 151°; C6-C7-O8-C9 155°; C7-O8-C9-F10 177° | 0.26
4: O1-C2-O3-H13 -1°; O1-C2-C4-C5 -11°; C2-C4-C5-C6 -88°; C6-C7-O8-C9 -87°; C7-O8-C9-F10 -178° | 0.29
5: O1-C2-O3-H13 1°; O1-C2-C4-C5 10°; C2-C4-C5-C6 36°; C6-C7-O8-C9 -86°; C7-O8-C9-F10 64° | 0.45